Bonds broken and formed, computed (isolated molecules, 298.15 K, bond dissociation enthalpies in kJ/mol, ±2 kJ/mol)

BrCOCCc1ccccc1 + CCl → C + ClC(Cc1ccccc1)OCBr; broken H-C in BrCOCCc1ccccc1 406.6, C-Cl in CCl 349.7; formed H-C in C 438.0, C-Cl in ClC(Cc1ccccc1)OCBr 355.7; ΔH 756.3 - 793.7 = -37.4 kJ/mol